Proton affinities of CC1CCC(=O)C([N+](=O)[O-])C1, computed (isolated molecules, 298.15 K, ±2 kJ/mol)

ion formed: atom | proton affinity (kJ/mol)
CC1CCC(=[OH+])C([N+](=O)[O-])C1: O | 807.2